Reaction energies, computed (isolated molecules, 298.15 K, ±0.03 eV):

reaction	type	ΔH (eV)	ΔG (eV)
CCc1nc(S)sc1[N+](=O)[O-] + O = CCc1csc(S)n1 + O[N+](=O)[O-]	reverse of the nitration of the aromatic ring with nitric acid	1.084	1.009
Sc1nc(CCCl)cs1 + Cl = CCc1csc(S)n1 + ClCl	reverse of the chlorination of a saturated carbon	1.247	1.213
O=[N+]([O-])c1nc(CCCl)cs1 + Cl = CCc1csc([N+](=O)[O-])n1 + ClCl	reverse of the chlorination of a saturated carbon	1.236	1.198
CCc1csc(N)n1 + 2 O = CCc1csc([N+](=O)[O-])n1 + 3 [H][H]	reverse of the reduction of the nitro group with hydrogen	5.136	4.993
CCc1nc(-c2ccc([N+](=O)[O-])cc2)cs1 + O = CCc1nc(-c2ccccc2)cs1 + O[N+](=O)[O-]	reverse of the nitration of the aromatic ring with nitric acid	1.347	1.284
CCc1nc(-c2cccc(Cl)c2)cs1 + Cl = CCc1nc(-c2ccccc2)cs1 + ClCl	reverse of the chlorination of the aromatic ring	1.284	1.257
ClCCc1nc(Br)cs1 + Cl = CCc1nc(Br)cs1 + ClCl	reverse of the chlorination of a saturated carbon	1.219	1.181
CCc1nc(Br)c([N+](=O)[O-])s1 + O = CCc1nc(Br)cs1 + O[N+](=O)[O-]	reverse of the nitration of the aromatic ring with nitric acid	0.917	0.856
CC(Cl)c1nc(C#N)cs1 + Cl = CCc1nc(C#N)cs1 + ClCl	reverse of the chlorination of a saturated carbon	1.235	1.191
CCc1nc(C#N)c([N+](=O)[O-])s1 + O = CCc1nc(C#N)cs1 + O[N+](=O)[O-]	reverse of the nitration of the aromatic ring with nitric acid	0.837	0.783
CCc1nc(C(=O)OC)cs1 + O = CCc1nc(C(=O)O)cs1 + CO	reverse of the esterification with methanol	0.146	0.104
CCc1nccs1 + O=C=O = CCc1nc(C(=O)O)cs1	reverse of the loss of carbon dioxide	0.179	0.651